**Reaction energies, computed (gas phase, 298.15 K, ±3 kJ/mol)**

| reaction | type | heat of reaction (kJ/mol) | ΔG (kJ/mol) | log10 K |
| --- | --- | --- | --- | --- |
| Clc1n[nH]c(Cl)n1 + Cl → Clc1nc[nH]n1 + ClCl | reverse of the chlorination of the aromatic ring | 108 | 106 | -18.6 |
| O=[N+]([O-])c1nc(Cl)n[nH]1 + O → Clc1nc[nH]n1 + O[N+](=O)[O-] | reverse of the nitration of the aromatic ring with nitric acid | 87 | 82 | -14.3 |
| O=[N+]([O-])c1cnnc(Cl)n1 + O → Clc1nccnn1 + O[N+](=O)[O-] | reverse of the nitration of the aromatic ring with nitric acid | 94 | 89 | -15.6 |
| Clc1cnnc(Cl)n1 + Cl → Clc1nccnn1 + ClCl | reverse of the chlorination of the aromatic ring | 123 | 121 | -21.3 |
| O=[N+]([O-])c1cnc(Cl)nn1 + O → Clc1nccnn1 + O[N+](=O)[O-] | reverse of the nitration of the aromatic ring with nitric acid | 92 | 87 | -15.2 |
| Clc1cnc(Cl)nn1 + Cl → Clc1nccnn1 + ClCl | reverse of the chlorination of the aromatic ring | 115 | 113 | -19.8 |
| O=[N+]([O-])c1n[nH]c(Cl)n1 + O → Clc1ncn[nH]1 + O[N+](=O)[O-] | reverse of the nitration of the aromatic ring with nitric acid | 85 | 80 | -14.1 |
| Clc1n[nH]c(Cl)n1 + Cl → Clc1ncn[nH]1 + ClCl | reverse of the chlorination of the aromatic ring | 109 | 107 | -18.8 |
| O=[N+]([O-])c1ncnc(Cl)n1 + O → Clc1ncncn1 + O[N+](=O)[O-] | reverse of the nitration of the aromatic ring with nitric acid | 87 | 83 | -14.6 |
| Clc1ncnc(Cl)n1 + Cl → Clc1ncncn1 + ClCl | reverse of the chlorination of the aromatic ring | 122 | 120 | -21.0 |
| O=[N+]([O-])c1noc(Cl)n1 + O → Clc1ncno1 + O[N+](=O)[O-] | reverse of the nitration of the aromatic ring with nitric acid | 68 | 63 | -11.1 |
| Clc1noc(Cl)n1 + Cl → Clc1ncno1 + ClCl | reverse of the chlorination of the aromatic ring | 105 | 103 | -18.0 |
| Clc1nnc(Cl)[nH]1 + Cl → Clc1nnc[nH]1 + ClCl | reverse of the chlorination of the aromatic ring | 107 | 103 | -18.1 |
| O=[N+]([O-])c1nnc(Cl)[nH]1 + O → Clc1nnc[nH]1 + O[N+](=O)[O-] | reverse of the nitration of the aromatic ring with nitric acid | 89 | 84 | -14.7 |
| O=[N+]([O-])c1nnc(Cl)s1 + O → Clc1nncs1 + O[N+](=O)[O-] | reverse of the nitration of the aromatic ring with nitric acid | 81 | 76 | -13.3 |
| Clc1nnc(Cl)s1 + Cl → Clc1nncs1 + ClCl | reverse of the chlorination of the aromatic ring | 105 | 102 | -17.8 |
| Cn1nnc(CN)c1Cl + Cl → Cn1cc(CN)nn1 + ClCl | reverse of the chlorination of the aromatic ring | 109 | 106 | -18.5 |
| Cn1nnc(CN)c1[N+](=O)[O-] + O → Cn1cc(CN)nn1 + O[N+](=O)[O-] | reverse of the nitration of the aromatic ring with nitric acid | 102 | 91 | -16.0 |
| NCc1cn(CCl)nn1 + Cl → Cn1cc(CN)nn1 + ClCl | reverse of the chlorination of a saturated carbon | 110 | 106 | -18.5 |
| Cn1cc(F)c(CF)c1[N+](=O)[O-] + O → Cn1cc(F)c(CF)c1 + O[N+](=O)[O-] | reverse of the nitration of the aromatic ring with nitric acid | 113 | 102 | -17.9 |
| Cn1cc(CF)c(F)c1Cl + Cl → Cn1cc(F)c(CF)c1 + ClCl | reverse of the chlorination of the aromatic ring | 109 | 107 | -18.7 |
| CF + Cc1cn(C)cc1F → Cn1cc(F)c(CF)c1 + C | reverse of the exchange of groups with methane | -15 | -10 | 1.8 |
| Cn1cc(CF)c(F)c1[N+](=O)[O-] + O → Cn1cc(F)c(CF)c1 + O[N+](=O)[O-] | reverse of the nitration of the aromatic ring with nitric acid | 111 | 102 | -17.9 |
| Cn1cc(F)c(C(F)Cl)c1 + Cl → Cn1cc(F)c(CF)c1 + ClCl | reverse of the chlorination of a saturated carbon | 129 | 126 | -22.0 |
| Cn1cc(F)c(CF)c1Cl + Cl → Cn1cc(F)c(CF)c1 + ClCl | reverse of the chlorination of the aromatic ring | 118 | 116 | -20.4 |
| FCc1cn(CCl)cc1F + Cl → Cn1cc(F)c(CF)c1 + ClCl | reverse of the chlorination of a saturated carbon | 119 | 115 | -20.1 |